Conformers of CC[C@@H]1COCCC[C@H]1C (calculated, isolated molecules, atoms numbered as in the SMILES, hydrogens last, ±0.1 kcal/mol)

| conformer | shape | energy above the lowest (kcal/mol) |
| --- | --- | --- |
| 1 | C1-C2-C3-C4 -70° | 0.00 |
| 2 | C1-C2-C3-C4 -81° | 0.76 |
| 3 | C1-C2-C3-C4 -170° | 0.78 |
| 4 | C1-C2-C3-C4 60° | 0.91 |
| 5 | C1-C2-C3-C4 73° | 1.88 |